Reaction enthalpies from bond strengths, computed (gas phase, 298.15 K, bond dissociation enthalpies in kcal/mol, from a machine-learned potential, ±0.5 kcal/mol)

c1coc(CCC2CC2)c1 + chloromethane, CCl → methane, C + Clc1ccc(CCC2CC2)o1
Broken: H-C in c1coc(CCC2CC2)c1 119.6, C-Cl in chloromethane, CCl 83.6
Formed: H-C in methane, C 104.7, C-Cl in Clc1ccc(CCC2CC2)o1 101.1
ΔH = 203.2 - 205.8 = -2.6 kcal/mol

C#CCC(CF)=NC + chloromethane, CCl → CN=C(C)CF + chloromethylacetylene, C#CCCl
Broken: C-C in C#CCC(CF)=NC 75.7, C-Cl in chloromethane, CCl 83.6
Formed: C-C in CN=C(C)CF 88.8, C-Cl in chloromethylacetylene, C#CCCl 69.6
ΔH = 159.3 - 158.4 = 0.9 kcal/mol

C=C(C)C(C)=NC + hydrogen peroxide, OO → C=C(O)C(C)=NC + methanol, CO
Broken: C-C in C=C(C)C(C)=NC 94.3, O-O in hydrogen peroxide, OO 50.1
Formed: C-O in C=C(O)C(C)=NC 108.4, C-O in methanol, CO 91.8
ΔH = 144.4 - 200.2 = -55.8 kcal/mol